Bonds broken and formed, computed (gas phase, 298.15 K, bond dissociation enthalpies in kJ/mol, from a machine-learned potential, ±2 kJ/mol):

COC(=O)CN=CCN(C)C + Br (hydrogen bromide) -> COC(=O)CBr + CN(C)CC=N
Broken: C-N in COC(=O)CN=CCN(C)C 290.1, Br-H in Br (hydrogen bromide) 364.7
Formed: C-Br in COC(=O)CBr 262.8, N-H in CN(C)CC=N 375.2
ΔH = 654.8 - 638.0 = 16.8 kJ/mol